# Tautomers (computed, isolated molecules, 298.15 K, from a machine-learned potential, ±1 kJ/mol)

tautomer A	tautomer B	ΔH (A to B) (kJ/mol)	ΔG (A to B) (kJ/mol)
CC(=NO)c1cccs1	CC(N=O)c1cccs1	84	80
C=C(O)NO	CC(O)N=O	4	3
CC(=O)NO	CC(O)N=O	104	104
CC(O)=NO	CC(O)N=O	99	99
CC([SiH3])=NO	CC([SiH3])N=O	66	65
CCC(C)=NO	CCC(C)N=O	72	72